**Proton affinities of CC(C)(C)c1csc(C=O)n1, computed (isolated molecules, 298.15 K, from a machine-learned potential, ±0.5 kcal/mol)**

ion formed: atom; proton affinity (kcal/mol)
CC(C)(C)c1csc(C=O)[nH+]1: N; 216.0
CC(C)(C)c1csc(C=[OH+])n1: O; 201.2